Computed conformers (gas phase, atoms numbered as in the SMILES, hydrogens last, machine-learned potential, ±0.4 kJ/mol)

**O=CCC(=O)[C@H](O)[N+](=O)[O-]**

conformer	shape	ΔE (kJ/mol)
1	O1-C2-C3-C4 0°; C2-C3-C4-O5 -116°; C3-C4-C6-O7 -172°; C4-C6-O7-H15 -20°; C4-C6-N8-O9 -82°; hydrogen bond O7-H···O5 2.05 Å	0.0
2	O1-C2-C3-C4 9°; C2-C3-C4-O5 114°; C3-C4-C6-O7 88°; C4-C6-O7-H15 -47°; C4-C6-N8-O9 109°; hydrogen bond O7-H···O1 1.86 Å	4.9
3	O1-C2-C3-C4 -4°; C2-C3-C4-O5 85°; C3-C4-C6-O7 -178°; C4-C6-O7-H15 -18°; C4-C6-N8-O9 100°; hydrogen bond O7-H···O5 2.05 Å	6.1

15
O=CCC(=O)[C@H](O)[N+](=O)[O-] conformer 1, 0.0 kJ/mol
O -1.98 -1.23 -0.82
C -1.23 -1.82 -0.10
C 0.20 -1.41 0.15
C 0.58 -0.16 -0.61
O 1.42 -0.14 -1.47
C -0.12 1.17 -0.27
O 0.22 2.14 -1.14
N 0.36 1.51 1.16
O -0.24 0.95 2.06
O 1.30 2.26 1.28
H -1.54 -2.74 0.43
H 0.32 -1.25 1.22
H 0.87 -2.22 -0.15
H -1.19 1.06 -0.17
H 1.03 1.87 -1.58

15
O=CCC(=O)[C@H](O)[N+](=O)[O-] conformer 2, 4.9 kJ/mol
O 1.71 -0.34 -1.24
C 1.86 0.35 -0.26
C 0.93 0.39 0.92
C -0.15 -0.68 0.90
O -0.18 -1.55 1.73
C -1.22 -0.68 -0.21
O -0.85 -1.38 -1.31
N -1.52 0.78 -0.53
O -1.15 1.24 -1.59
O -2.07 1.40 0.37
H 2.73 1.01 -0.19
H 0.48 1.39 0.95
H 1.51 0.27 1.83
H -2.14 -1.08 0.20
H 0.06 -1.13 -1.55

15
O=CCC(=O)[C@H](O)[N+](=O)[O-] conformer 3, 6.1 kJ/mol
O 2.17 -0.58 -0.33
C 1.64 -0.01 -1.25
C 0.43 0.89 -1.09
C -0.05 0.87 0.34
O 0.40 1.59 1.19
C -1.16 -0.11 0.76
O -1.50 0.04 2.06
N -0.63 -1.52 0.47
O -0.19 -2.17 1.39
O -0.68 -1.86 -0.71
H 2.01 -0.10 -2.28
H 0.72 1.91 -1.34
H -0.34 0.56 -1.78
H -2.03 -0.03 0.10
H -0.78 0.53 2.49

**NCC/C=N/CC(N)=O**

conformer	shape	ΔE (kJ/mol)
1	H10-N1-C2-C3 -180°; N1-C2-C3-C4 67°; C2-C3-C4-N5 -108°; C4-N5-C6-C7 -126°; N5-C6-C7-N8 -10°	0.0
2	H10-N1-C2-C3 60°; N1-C2-C3-C4 56°; C2-C3-C4-N5 -133°; C4-N5-C6-C7 135°; N5-C6-C7-N8 13°	0.9
3	H10-N1-C2-C3 171°; N1-C2-C3-C4 -64°; C2-C3-C4-N5 -124°; C4-N5-C6-C7 -134°; N5-C6-C7-N8 -16°	1.2
4	H10-N1-C2-C3 -61°; N1-C2-C3-C4 -66°; C2-C3-C4-N5 107°; C4-N5-C6-C7 -134°; N5-C6-C7-N8 -14°	1.2
5	H10-N1-C2-C3 -61°; N1-C2-C3-C4 -180°; C2-C3-C4-N5 -3°; C4-N5-C6-C7 -134°; N5-C6-C7-N8 -15°	2.8